**Computed acidities (gas phase, 298.15 K, from a machine-learned potential, ±0.5 kcal/mol)**

**N#Cc1cc(O)on1**

ion formed	atom	deprotonation enthalpy (kcal/mol)
N#Cc1cc([O-])on1	O	314.3

**N#Cc1cc(S)on1**

ion formed	atom	deprotonation enthalpy (kcal/mol)
N#Cc1cc([S-])on1	S	313.6

**NC(=O)c1cc(-c2cccs2)no1**

ion formed	atom	deprotonation enthalpy (kcal/mol)
[NH-]C(=O)c1cc(-c2cccs2)no1	N	348.1

**NC(=O)c1cc(Br)no1**

ion formed	atom	deprotonation enthalpy (kcal/mol)
[NH-]C(=O)c1cc(Br)no1	N	344.8